# Conformers (computed, isolated molecules, atoms numbered as in the SMILES, hydrogens last, ±0.4 kJ/mol)

## CC#Cc1c(C(C)C)cccc1S(=O)(=O)C1CCCCC1

conformer	shape	relative energy (kJ/mol)
1	C4-C5-C6-C7 63°; C11-C12-S13-O14 130°; C12-S13-C16-C17 -177°; S13 on C16 equatorial	0.0
2	C4-C5-C6-C7 -153°; C11-C12-S13-O14 -132°; C12-S13-C16-C17 166°; S13 on C16 axial	1.2
3	C4-C5-C6-C7 -132°; C11-C12-S13-O14 132°; C12-S13-C16-C17 64°; S13 on C16 axial	2.1
4	C4-C5-C6-C7 -155°; C11-C12-S13-O14 -22°; C12-S13-C16-C17 -175°; S13 on C16 equatorial	2.2
5	C4-C5-C6-C7 -81°; C11-C12-S13-O14 -22°; C12-S13-C16-C17 -174°; S13 on C16 equatorial	2.2

## C[C@H](C(=O)NCS)C(C)(C)C

conformer	shape	relative energy (kJ/mol)
1	C1-C2-C3-O4 -52°; C2-C3-N5-C6 174°; C3-N5-C6-S7 -73°; N5-C6-S7-H19 71°; C1-C2-C8-C9 54°	0.0
2	C1-C2-C3-O4 -56°; C2-C3-N5-C6 -174°; C3-N5-C6-S7 74°; N5-C6-S7-H19 -69°; C1-C2-C8-C9 170°	1.5
3	C1-C2-C3-O4 146°; C2-C3-N5-C6 173°; C3-N5-C6-S7 -74°; N5-C6-S7-H19 69°; C1-C2-C8-C9 -171°	7.4

## C=C[C@H](c1ccc(C)cc1)[S@](C)=O

conformer	shape	relative energy (kJ/mol)
1	C1-C2-C3-C4 -127°; C2-C3-C4-C5 -55°; C2-C3-S11-C12 175°	0.0
2	C1-C2-C3-C4 -7°; C2-C3-C4-C5 -62°; C2-C3-S11-C12 -179°	1.8
3	C1-C2-C3-C4 -151°; C2-C3-C4-C5 -15°; C2-C3-S11-C12 58°	3.0
4	C1-C2-C3-C4 -129°; C2-C3-C4-C5 -55°; C2-C3-S11-C12 -66°	5.4

## C=C[C@H](c1ccc(C)cc1)[S@@](C)=O

conformer	shape	relative energy (kJ/mol)
1	C1-C2-C3-C4 -7°; C2-C3-C4-C5 118°; C2-C3-S11-C12 -169°	0.0
2	C1-C2-C3-C4 -149°; C2-C3-C4-C5 124°; C2-C3-S11-C12 -175°	2.8
3	C1-C2-C3-C4 -124°; C2-C3-C4-C5 121°; C2-C3-S11-C12 -65°	3.5
4	C1-C2-C3-C4 -140°; C2-C3-C4-C5 162°; C2-C3-S11-C12 70°	4.3

## CN(C)CC(C)(C)[C@H]1[C@H]([N+](=O)[O-])CCN1/C=N/O

conformer	shape	relative energy (kJ/mol)
1	C1-N2-C4-C5 139°; N2-C4-C5-C6 49°; C4-C5-C8-C9 68°; C8-C9-N10-O11 -115°; C14-N15-C16-N17 16°	0.0
2	C1-N2-C4-C5 138°; N2-C4-C5-C6 49°; C4-C5-C8-C9 68°; C8-C9-N10-O11 -92°; C14-N15-C16-N17 -160°	1.6
3	C1-N2-C4-C5 -80°; N2-C4-C5-C6 -171°; C4-C5-C8-C9 -175°; C8-C9-N10-O11 87°; C14-N15-C16-N17 18°	2.3
4	C1-N2-C4-C5 -152°; N2-C4-C5-C6 -174°; C4-C5-C8-C9 -64°; C8-C9-N10-O11 -57°; C14-N15-C16-N17 18°	5.8
5	C1-N2-C4-C5 112°; N2-C4-C5-C6 -59°; C4-C5-C8-C9 -175°; C8-C9-N10-O11 88°; C14-N15-C16-N17 17°	7.3

## CN(C)CC(C)(C)[C@H]1[C@@H]([N+](=O)[O-])CCN1/C=N\O

conformer	shape	relative energy (kJ/mol)
1	C1-N2-C4-C5 98°; N2-C4-C5-C6 -66°; C4-C5-C8-C9 55°; C8-C9-N10-O11 -104°; C14-N15-C16-N17 52°	0.0
2	C1-N2-C4-C5 108°; N2-C4-C5-C6 61°; C4-C5-C8-C9 57°; C8-C9-N10-O11 77°; C14-N15-C16-N17 50°	5.0
3	C1-N2-C4-C5 -116°; N2-C4-C5-C6 59°; C4-C5-C8-C9 -172°; C8-C9-N10-O11 102°; C14-N15-C16-N17 -160°	9.5
4	C1-N2-C4-C5 -134°; N2-C4-C5-C6 179°; C4-C5-C8-C9 -86°; C8-C9-N10-O11 -98°; C14-N15-C16-N17 53°	10.2